## Geometry, computed (isolated molecules, Å, at the energy minimum)

26
C10H11NO4
C 0.450 -0.458 0.364
C -1.911 -0.074 1.144
O 1.606 -0.137 0.247
C -0.142 1.451 1.786
C 2.417 -1.696 -4.218
H -2.234 -0.955 0.612
C -2.390 1.838 2.538
O 2.114 -2.254 -2.934
H 2.733 -0.662 -4.111
C -2.812 0.702 1.862
O -0.049 -1.594 -0.173
H -1.316 4.035 3.388
C -0.573 0.311 1.114
H -3.855 0.422 1.896
H 3.220 -2.305 -4.618
H 1.543 -1.738 -4.862
N -0.611 3.335 3.232
C -1.047 2.227 2.505
H 0.904 1.719 1.738
C 1.131 -1.626 -2.278
C 0.884 -2.314 -0.953
H 0.442 -3.290 -1.136
H 1.831 -2.433 -0.433
H -3.101 2.433 3.097
O 0.525 -0.678 -2.694
H 0.242 3.744 2.889
SMILES: COC(=O)COC(=O)c1cccc(N)c1